# Conformers, computed (isolated molecules, atoms numbered as in the SMILES, hydrogens last, machine-learned potential, ±0.004 eV)

## CC(=O)COc1cnc([Si](C)(C)C)nn1

conformer: shape | energy above the lowest (eV)
- 1: C1-C2-C4-O5 -167°; C2-C4-O5-C6 68°; C4-O5-C6-C7 -173°; N8-C9-Si10-C11 67° | 0.000
- 2: C1-C2-C4-O5 -167°; C2-C4-O5-C6 68°; C4-O5-C6-C7 -175°; N8-C9-Si10-C11 3° | 0.012
- 3: C1-C2-C4-O5 -12°; C2-C4-O5-C6 -78°; C4-O5-C6-C7 -174°; N8-C9-Si10-C11 7° | 0.046
- 4: C1-C2-C4-O5 180°; C2-C4-O5-C6 180°; C4-O5-C6-C7 -180°; N8-C9-Si10-C11 -61° | 0.100

## CC(C)(C)C(=C=O)Cc1cccs1

- 1: C1-C2-C5-C6 -104°; C2-C5-C8-C9 -65°; C5-C8-C9-C10 118° | 0.000
- 2: C1-C2-C5-C6 -124°; C2-C5-C8-C9 -79°; C5-C8-C9-C10 136° | 0.008
- 3: C1-C2-C5-C6 116°; C2-C5-C8-C9 170°; C5-C8-C9-C10 105° | 0.012
- 4: C1-C2-C5-C6 -15°; C2-C5-C8-C9 67°; C5-C8-C9-C10 60° | 0.025

## C=CO[C@H](/C=C/C1CCC1)C(=O)O

- 1: C1-C2-O3-C4 0°; C2-O3-C4-C5 -172°; O3-C4-C5-C6 131°; C5-C6-C7-C8 -126°; O3-C4-C11-O12 -142° | 0.000
- 2: C1-C2-O3-C4 0°; C2-O3-C4-C5 -168°; O3-C4-C5-C6 -5°; C5-C6-C7-C8 -129°; O3-C4-C11-O12 21° | 0.023

## CC(=O)/C=N\C(=O)C[C@H]1CO1

- 1: C1-C2-C4-N5 163°; C4-N5-C6-O7 -87°; N5-C6-C8-C9 -170°; C6-C8-C9-C10 93° | 0.000
- 2: C1-C2-C4-N5 -166°; C4-N5-C6-O7 90°; N5-C6-C8-C9 164°; C6-C8-C9-C10 95° | 0.013

## CC(=O)OC[C@H](CN)c1ccc(C(F)(F)F)cc1

- 1: C1-C2-O4-C5 -180°; C2-O4-C5-C6 76°; O4-C5-C6-C7 174°; C5-C6-C7-N8 -65°; C6-C7-N8-H27 169° | 0.000
- 2: C1-C2-O4-C5 -180°; C2-O4-C5-C6 -82°; O4-C5-C6-C7 -60°; C5-C6-C7-N8 178°; C6-C7-N8-H27 -61° | 0.017
- 3: C1-C2-O4-C5 176°; C2-O4-C5-C6 -111°; O4-C5-C6-C7 -177°; C5-C6-C7-N8 177°; C6-C7-N8-H27 -60° | 0.024
- 4: C1-C2-O4-C5 178°; C2-O4-C5-C6 178°; O4-C5-C6-C7 -63°; C5-C6-C7-N8 178°; C6-C7-N8-H27 56° | 0.034
- 5: C1-C2-O4-C5 -178°; C2-O4-C5-C6 180°; O4-C5-C6-C7 58°; C5-C6-C7-N8 169°; C6-C7-N8-H27 -176° | 0.037

## CC(=O)[C@H]1CN[C@]2(CSc3cc(NN)ccn3)[C@H]1N[C@H]1CNC[C@H]12

- 1: C1-C2-C4-C5 170°; N6-C7-C8-S9 66°; C7-C8-S9-C10 -106°; C8-S9-C10-C11 179°; C11-C12-N13-N14 163° | 0.000
- 2: C1-C2-C4-C5 160°; N6-C7-C8-S9 68°; C7-C8-S9-C10 -91°; C8-S9-C10-C11 158°; C11-C12-N13-N14 162° | 0.083
- 3: C1-C2-C4-C5 170°; N6-C7-C8-S9 59°; C7-C8-S9-C10 -89°; C8-S9-C10-C11 -72°; C11-C12-N13-N14 20° | 0.110
- 4: C1-C2-C4-C5 -15°; N6-C7-C8-S9 59°; C7-C8-S9-C10 -102°; C8-S9-C10-C11 -164°; C11-C12-N13-N14 161°; hydrogen bond N6-H···N17 2.18 Å | 0.121
- 5: C1-C2-C4-C5 55°; N6-C7-C8-S9 62°; C7-C8-S9-C10 -179°; C8-S9-C10-C11 -177°; C11-C12-N13-N14 161°; hydrogen bond N19-H···O3 2.17 Å | 0.195